Computed positions (Å), relaxed molecules. Atoms in the order of the SMILES, hydrogens last

atom x y z
N1 2.157 -0.950 -1.569
C2 1.370 -0.273 -1.058
C3 0.359 0.557 -0.394
C4 -0.161 1.628 -1.337
F5 -0.854 1.042 -2.380
C6 -0.773 -0.311 0.164
C7 -0.285 -1.283 1.212
O8 0.280 -0.515 2.268
H9 0.852 1.062 0.439
H10 0.652 2.214 -1.762
H11 -0.849 2.279 -0.802
H12 -1.252 -0.854 -0.650
H13 -1.515 0.352 0.611
H14 0.460 -1.957 0.782
H15 -1.124 -1.882 1.575
H16 0.684 -1.108 2.901

Bonds of each atom but hydrogen, with their lengths:
N1: C2 1.157
C2: N1 1.157, C3 1.467
C3: C2 1.467, C4 1.519, C6 1.532, H9 1.092
C4: C3 1.519, F5 1.383, H10 1.089, H11 1.088
F5: C4 1.383
C6: C3 1.532, C7 1.510, H12 1.089, H13 1.091
C7: C6 1.510, O8 1.423, H14 1.093, H15 1.093
O8: C7 1.423, H16 0.957

Triple bond: N1#C2

SMILES: N#C[C@@H](CF)CCO

atom x y z
N1 0.129 2.031 -3.203
C2 0.784 1.808 -2.274
C3 1.601 1.537 -1.131
C4 1.203 0.718 -0.148
C5 -0.089 -0.001 -0.088
C6 -0.069 -1.528 0.188
C7 -1.332 -1.342 1.054
C8 -0.949 0.147 1.194
H9 2.561 2.029 -1.101
H10 1.883 0.566 0.683
H11 -0.692 0.212 -0.971
H12 0.792 -1.794 0.801
H13 -0.115 -2.191 -0.673
H14 -1.419 -1.934 1.961
H15 -2.237 -1.461 0.461
H16 -0.313 0.308 2.064
H17 -1.739 0.894 1.183

Bonds of each atom but hydrogen, with their lengths:
N1: C2 1.158
C2: N1 1.158, C3 1.431
C3: C2 1.431, C4 1.340, H9 1.079
C4: C3 1.340, C5 1.480, H10 1.084
C5: C4 1.480, C6 1.552, C8 1.551, H11 1.090
C6: C5 1.552, C7 1.543, H12 1.090, H13 1.088
C7: C6 1.543, C8 1.544, H14 1.087, H15 1.089
C8: C5 1.551, C7 1.544, H16 1.090, H17 1.087

Double bond: C3=C4
Triple bond: N1#C2

SMILES: N#C/C=C\C1CCC1

atom x y z
C1 -0.292 4.307 -0.480
C2 -1.074 3.230 -1.218
C3 -0.397 1.909 -1.191
C4 0.764 1.452 -0.693
C5 0.567 0.034 -1.197
C6 0.485 -1.060 -0.174
C7 1.148 -2.271 -0.369
C8 1.068 -3.293 0.570
C9 0.310 -3.085 1.708
N10 0.219 -4.154 2.707
O11 0.826 -5.191 2.485
O12 -0.459 -3.944 3.703
C13 -0.365 -1.893 1.938
C14 -0.269 -0.886 0.992
C15 -0.801 0.564 -1.762
H16 -0.157 4.036 0.566
H17 -0.811 5.264 -0.517
H18 0.695 4.439 -0.921
H19 -1.233 3.522 -2.259
H20 -2.074 3.124 -0.786
H21 1.571 1.907 -0.135
H22 1.258 -0.257 -1.989
H23 1.737 -2.417 -1.264
H24 1.579 -4.233 0.433
H25 -0.944 -1.774 2.839
H26 -0.779 0.054 1.158
H27 -0.897 0.514 -2.847
H28 -1.674 0.103 -1.299

Bonds of each atom but hydrogen, with their lengths:
C1: C2 1.522, H16 1.089, H17 1.089, H18 1.089
C2: C1 1.522, C3 1.485, H19 1.093, H20 1.094
C3: C2 1.485, C4 1.343, C15 1.516
C4: C3 1.343, C5 1.518, H21 1.081
C5: C4 1.518, C6 1.500, C15 1.572, H22 1.091
C6: C5 1.500, C7 1.394, C14 1.399
C7: C6 1.394, C8 1.390, H23 1.081
C8: C7 1.390, C9 1.383, H24 1.079
C9: C8 1.383, N10 1.466, C13 1.389
N10: C9 1.466, O11 1.222, O12 1.223
O11: N10 1.222
O12: N10 1.223
C13: C9 1.389, C14 1.385, H25 1.078
C14: C6 1.399, C13 1.385, H26 1.082
C15: C3 1.516, C5 1.572, H27 1.090, H28 1.090

Double bonds: C3=C4, N10=O11
Aromatic bonds: C6:C7, C6:C14, C7:C8, C8:C9, C9:C13, C13:C14

SMILES: CCC1=C[C@@H](c2ccc([N+](=O)[O-])cc2)C1